# Proton affinities of Nc1ccnc(-c2ccccc2)c1 (computed, gas phase, 298.15 K, ±0.02 eV)

ion formed,atom,proton affinity (eV)
Nc1cc[nH+]c(-c2ccccc2)c1,N,10.374
[NH3+]c1ccnc(-c2ccccc2)c1,N,8.816